**Bonds broken and formed, computed (isolated molecules, 298.15 K, bond dissociation enthalpies in kJ/mol, ±2 kJ/mol)**

C[Si](C)(C)C1C=C1C(N)=O + hydrogen chloride, Cl → C[Si](C)(C)C1(Cl)C=C1C(N)=O + hydrogen, [H][H]: ΔH 30.5 kJ/mol
  broken: C-H in C[Si](C)(C)C1C=C1C(N)=O 361.6, Cl-H in hydrogen chloride, Cl 431.1
  formed: C-Cl in C[Si](C)(C)C1(Cl)C=C1C(N)=O 326.8, H-H in hydrogen, [H][H] 435.4